Enthalpies of isomers (computed, isolated molecules, 298.15 K, ±0.3 kcal/mol)

C12H13F3N2:

{"isomer": "C=C[C@@H](N/C=C\\c1ccc(N)cc1)C(F)(F)F", "relative_enthalpy_kcal_per_mol": 0.0}
{"isomer": "C=C[C@@H](N/C=C/c1ccc(N)cc1)C(F)(F)F", "relative_enthalpy_kcal_per_mol": 0.5}

C12H21N5O2S2Si:

{"isomer": "CS[C@@](C#N)(ON[C@@]1([Si](C)(C)C)CCOS1)n1cnnc1C", "relative_enthalpy_kcal_per_mol": 0.0}
{"isomer": "CS[C@@](C#N)(ON[C@]1([Si](C)(C)C)CCOS1)n1cnnc1C", "relative_enthalpy_kcal_per_mol": 0.5}

C9H18O2S2:

{"isomer": "CS[C@@H]1C[C@H](CCO)C[C@@H](S)[C@H]1O", "relative_enthalpy_kcal_per_mol": 0.0}
{"isomer": "CS[C@@H]1C[C@H](CCO)C[C@@H](S)[C@@H]1O", "relative_enthalpy_kcal_per_mol": 1.6}
{"isomer": "CS[C@@H]1C[C@@H](CCO)C[C@H](S)[C@@H]1O", "relative_enthalpy_kcal_per_mol": 6.2}